## Bond dissociation enthalpy by substituent, calculated (isolated molecules, 298.15 K, ±0.5 kcal/mol)

| substituent | molecule | product | bond dissociation enthalpy (kcal/mol) |
| --- | --- | --- | --- |
| propargyl | C#CCCOC(C)=S | C#CC[CH2] + CC([O])=S | 65.0 |
| cyano | CC(=S)OCC#N | CC([O])=S + [CH2]C#N | 51.3 |
| H | COC(C)=S | [CH3] + CC([O])=S | 62.8 |
| 4-chlorophenyl | CC(=S)OCc1ccc(Cl)cc1 | CC([O])=S + [CH2]c1ccc(Cl)cc1 | 50.8 |
| methoxycarbonyl | COC(=O)COC(C)=S | [CH2]C(=O)OC + CC([O])=S | 57.8 |
| 2-furyl | CC(=S)OCc1ccco1 | CC([O])=S + [CH2]c1ccco1 | 47.4 |
| 4-methoxyphenyl | COc1ccc(COC(C)=S)cc1 | [CH2]c1ccc(OC)cc1 + CC([O])=S | 51.5 |
| ethynyl | C#CCOC(C)=S | C#C[CH2] + CC([O])=S | 49.7 |
| aminomethyl | CC(=S)OCCN | CC([O])=S + [CH2]CN | 65.6 |
| propynyl | CC#CCOC(C)=S | [CH2]C#CC + CC([O])=S | 50.2 |
| formyl | CC(=S)OCC=O | CC([O])=S + [CH2]C=O | 54.7 |
| chloromethyl | CC(=S)OCCCl | CC([O])=S + [CH2]CCl | 63.0 |
| nitro | CC(=S)OC[N+](=O)[O-] | CC([O])=S + [CH2][N+](=O)[O-] | 61.5 |
| methylthio | CSCOC(C)=S | [CH2]SC + CC([O])=S | 55.9 |
| hydroxymethyl | CC(=S)OCCO | CC([O])=S + [CH2]CO | 65.3 |
| phenoxy | CC(=S)OCOc1ccccc1 | CC([O])=S + [CH2]Oc1ccccc1 | 64.5 |
| methylsulfinyl | CC(=S)OCS(C)=O | CC([O])=S + [CH2]S(C)=O | 60.0 |
| 4-aminophenyl | CC(=S)OCc1ccc(N)cc1 | CC([O])=S + [CH2]c1ccc(N)cc1 | 51.2 |
| isopropenyl | C=C(C)COC(C)=S | [CH2]C(=C)C + CC([O])=S | 51.0 |
| acetamido | CC(=O)NCOC(C)=S | [CH2]NC(C)=O + CC([O])=S | 61.7 |
| ethyl | CCCOC(C)=S | [CH2]CC + CC([O])=S | 65.2 |
| fluoro | CC(=S)OCF | CC([O])=S + [CH2]F | 67.6 |
| methoxymethyl | COCCOC(C)=S | [CH2]COC + CC([O])=S | 64.5 |
| 2-oxopropyl | CC(=O)CCOC(C)=S | [CH2]CC(C)=O + CC([O])=S | 64.3 |
| cyclobutyl | CC(=S)OCC1CCC1 | CC([O])=S + [CH2]C1CCC1 | 64.1 |
| benzyl | CC(=S)OCCc1ccccc1 | CC([O])=S + [CH2]Cc1ccccc1 | 65.4 |
| 4-methylphenyl | CC(=S)OCc1ccc(C)cc1 | CC([O])=S + [CH2]c1ccc(C)cc1 | 51.4 |
| dimethylamino | CC(=S)OCN(C)C | CC([O])=S + [CH2]N(C)C | 60.8 |
| difluoromethyl | CC(=S)OCC(F)F | CC([O])=S + [CH2]C(F)F | 63.4 |
| trimethylsilyl | CC(=S)OC[Si](C)(C)C | CC([O])=S + [CH2][Si](C)(C)C | 59.0 |
| trifluoromethoxy | CC(=S)OCOC(F)(F)F | CC([O])=S + [CH2]OC(F)(F)F | 64.7 |
| cyclopropyl | CC(=S)OCC1CC1 | CC([O])=S + [CH2]C1CC1 | 62.3 |
| carbamoyl | CC(=S)OCC(N)=O | CC([O])=S + [CH2]C(N)=O | 59.7 |
| methylsulfonyl | CC(=S)OCS(C)(=O)=O | CC([O])=S + [CH2]S(C)(=O)=O | 61.5 |
| vinyl | C=CCOC(C)=S | [CH2]C=C + CC([O])=S | 49.1 |
| acetyl | CC(=O)COC(C)=S | [CH2]C(C)=O + CC([O])=S | 56.9 |
| 4-pyridyl | CC(=S)OCc1ccncc1 | CC([O])=S + [CH2]c1ccncc1 | 51.3 |
| chloro | CC(=S)OCCl | CC([O])=S + [CH2]Cl | 60.6 |
| mercapto | CC(=S)OCS | CC([O])=S + [CH2]S | 58.2 |
| cyanomethyl | CC(=S)OCCC#N | CC([O])=S + [CH2]CC#N | 64.2 |

| substituent | molecule | product | bond dissociation enthalpy (kcal/mol) |
| --- | --- | --- | --- |
| cyclopropyl | CC(CC1CC1)OS(C)(=O)=O | [CH2]C(CC1CC1)OS(C)(=O)=O + [H] | 103.1 |
| methylsulfonyl | CC(CS(C)(=O)=O)OS(C)(=O)=O | [CH2]C(CS(C)(=O)=O)OS(C)(=O)=O + [H] | 103.5 |
| benzyl | CC(CCc1ccccc1)OS(C)(=O)=O | [CH2]C(CCc1ccccc1)OS(C)(=O)=O + [H] | 103.1 |
| ethynyl | C#CCC(C)OS(C)(=O)=O | C#CCC([CH2])OS(C)(=O)=O + [H] | 103.5 |
| H | CC(C)OS(C)(=O)=O | [CH2]C(C)OS(C)(=O)=O + [H] | 103.2 |
| mercapto | CC(CS)OS(C)(=O)=O | [CH2]C(CS)OS(C)(=O)=O + [H] | 103.5 |
| aminomethyl | CC(CCN)OS(C)(=O)=O | [CH2]C(CCN)OS(C)(=O)=O + [H] | 103.2 |
| carboxy | CC(CC(=O)O)OS(C)(=O)=O | [CH2]C(CC(=O)O)OS(C)(=O)=O + [H] | 103.4 |

| substituent | molecule | product | bond dissociation enthalpy (kcal/mol) |
| --- | --- | --- | --- |
| 4-chlorophenyl | C=CCc1ccc(-c2ccc(Cl)cc2)cc1 | C=CCc1c[c]c(-c2ccc(Cl)cc2)cc1 + [H] | 112.4 |
| nitro | C=CCc1ccc([N+](=O)[O-])cc1 | C=CCc1c[c]c([N+](=O)[O-])cc1 + [H] | 115.4 |
| 2-hydroxyethyl | C=CCc1ccc(CCO)cc1 | C=CCc1c[c]c(CCO)cc1 + [H] | 112.6 |
| fluoro | C=CCc1ccc(F)cc1 | C=CCc1c[c]c(F)cc1 + [H] | 115.0 |
| chloromethyl | C=CCc1ccc(CCl)cc1 | C=CCc1c[c]c(CCl)cc1 + [H] | 113.0 |
| chloro | C=CCc1ccc(Cl)cc1 | C=CCc1c[c]c(Cl)cc1 + [H] | 114.3 |
| propargyl | C#CCc1ccc(CC=C)cc1 | C#CCc1[c]cc(CC=C)cc1 + [H] | 111.9 |